Electron affinities of radicals, computed (isolated molecules, 298.15 K, from a machine-learned potential, ±0.6 kcal/mol)

radical	anion	electron affinity (kcal/mol)
[CH2]C(=O)Nc1cccc(OCOC(C)=O)c1	[CH2-]C(=O)Nc1cccc(OCOC(C)=O)c1	51.4
COC(=O)[CH]NS(=O)(=O)c1cccc(S)c1	COC(=O)[CH-]NS(=O)(=O)c1cccc(S)c1	53.5
[CH2]C(=O)OCOc1cccc(NC(C)=O)c1	[CH2-]C(=O)OCOc1cccc(NC(C)=O)c1	56.9
CN(C)C(C)([O])CC1CN1	CN(C)C(C)([O-])CC1CN1	57.4
CC(=O)[N]c1cccc(OCOC(C)=O)c1	CC(=O)[N-]c1cccc(OCOC(C)=O)c1	67.5
COC(=O)CNS(=O)(=O)c1cccc([S])c1	COC(=O)CNS(=O)(=O)c1cccc([S-])c1	69.5
COCNS(=O)(=O)c1cccc(C([NH])=O)c1	COCNS(=O)(=O)c1cccc(C([NH-])=O)c1	81.1
COC[N]S(=O)(=O)c1cccc(C(N)=O)c1	COC[N-]S(=O)(=O)c1cccc(C(N)=O)c1	82.2
COC(=O)C[N]S(=O)(=O)c1cccc(S)c1	COC(=O)C[N-]S(=O)(=O)c1cccc(S)c1	82.8